## Bond strengths of NCc1ccc(O[N+](=O)[O-])cc1, calculated (isolated molecules, 298.15 K, ±2 kJ/mol)

bond: radicals formed | bond dissociation enthalpy (kJ/mol)
C-H: NCc1c[c]c(O[N+](=O)[O-])cc1 + hydrogen atom ([H]) | 479.6
C-H: NCc1[c]cc(O[N+](=O)[O-])cc1 + hydrogen atom ([H]) | 473.0
N-H: [NH]Cc1ccc(O[N+](=O)[O-])cc1 + hydrogen atom ([H]) | 419.1
C-C: [CH2]N + O=[N+]([O-])Oc1cc[c]cc1 | 402.4
C-O: NCc1cc[c]cc1 + [O][N+](=O)[O-] | 395.8
C-H: N[CH]c1ccc(O[N+](=O)[O-])cc1 + hydrogen atom ([H]) | 332.7
C-N: amino radical ([NH2]) + [CH2]c1ccc(O[N+](=O)[O-])cc1 | 306.4
N-O: NCc1ccc([O])cc1 + O=[N+][O-] | 71.0